# Electron affinities of radicals (computed, gas phase, 298.15 K, from a machine-learned potential, ±0.5 kcal/mol)

radical: anion, electron affinity (kcal/mol)
C=Cc1ccc([N]C(C)=O)s1: C=Cc1ccc([N-]C(C)=O)s1, 58.2
[CH2]C(=O)Nc1ccc(C=C)s1: C=Cc1ccc(NC([CH2-])=O)s1, 49.8
C=Cc1ccc([S])s1: C=Cc1ccc([S-])s1, 55.2
CC(=O)[N]c1ccc(C(N)=O)s1: CC(=O)[N-]c1ccc(C(N)=O)s1, 68.0
CC(=O)Nc1ccc(C([NH])=O)s1: CC(=O)Nc1ccc(C([NH-])=O)s1, 73.1
[CH2]C(=O)Nc1ccc(CN)s1: [CH2-]C(=O)Nc1ccc(CN)s1, 48.4
CC(=O)[N]c1ccc(CN)s1: CC(=O)[N-]c1ccc(CN)s1, 59.1
CC(=O)Nc1ccc(C[NH])s1: CC(=O)Nc1ccc(C[NH-])s1, 33.0
[CH2]C(=O)Nc1ccc([N+](=O)[O-])s1: [CH2-]C(=O)Nc1ccc([N+](=O)[O-])s1, 62.1
CC(=O)[N]c1ccc([N+](=O)[O-])s1: CC(=O)[N-]c1ccc([N+](=O)[O-])s1, 77.9